# Geometry (computed, isolated molecules, Å, at the energy minimum)

## CO[C@@H]1CC[C@]1(Cl)/C(=C\B(O)O)C(F)(F)F, C8H11BClF3O3

27
C8H11BClF3O3
H -1.81 -2.21 0.94
Cl 0.70 -1.13 -2.35
C 0.48 -0.84 -0.58
F 2.68 -0.92 1.64
H -2.91 1.20 0.04
C -2.53 0.71 0.93
C 1.37 1.47 -0.12
H 0.01 3.37 1.02
O -1.17 0.34 0.74
H 0.63 -2.10 1.19
H -3.15 -0.16 1.16
C -1.23 -2.04 0.03
H -1.64 -2.61 -0.79
H -2.55 1.40 1.77
F 3.82 0.39 0.38
H 2.22 2.04 0.25
C 1.52 0.14 -0.12
F 3.18 -1.53 -0.36
O -0.51 2.04 -1.77
H -0.07 1.37 -2.30
O -0.42 3.28 0.17
H 0.78 -3.05 -0.30
B 0.09 2.26 -0.57
C 2.81 -0.47 0.38
C 0.30 -2.19 0.16
C -1.03 -0.55 -0.34
H -1.58 -0.19 -1.21

Rotational constants (GHz): 0.596, 0.415, 0.353

## CSc1ccc2ccc(S(C)(=O)=O)cc2n1, C11H11NO2S2

27
C11H11NO2S2
C 1.47 -1.88 -0.09
H 0.24 5.60 -0.10
C 0.23 4.52 -0.14
H -1.64 0.42 -0.48
C -0.89 -1.59 -0.39
H -4.01 -3.06 0.97
H 3.90 2.02 0.28
C 2.89 0.15 0.13
H 0.09 -3.51 -0.34
C 1.62 -0.48 -0.04
H -0.15 4.18 -1.10
O -3.36 -1.32 -1.18
C 0.50 0.36 -0.18
H -0.39 4.12 0.66
H 3.78 -0.46 0.23
C -0.78 -0.22 -0.36
N 0.58 1.73 -0.15
S 1.94 4.00 0.07
O -2.32 -3.58 -1.24
C -3.03 -2.60 1.05
S -2.49 -2.31 -0.61
C 1.76 2.26 0.02
C 0.22 -2.44 -0.27
H 2.34 -2.51 -0.00
H -3.10 -1.65 1.57
C 2.96 1.51 0.16
H -2.33 -3.27 1.54

Rotational constants (GHz): 0.968, 0.217, 0.185

## CC(C)(C)[C@@H]1CCCC[C@@H]1NN, C10H22N2

34
C10H22N2
C -1.91 -0.65 1.22
H -1.80 0.45 -0.61
H 1.13 3.01 0.13
H 2.69 -0.24 -0.84
H -2.17 0.28 1.74
H 1.46 -0.74 -1.99
C 1.78 2.25 -0.29
N -0.92 -1.45 -0.88
C -1.06 -1.53 2.13
H 0.05 0.06 3.06
C 0.96 1.09 -0.86
C 0.02 1.67 -1.92
H -2.79 -1.26 -1.62
H -0.86 -2.47 1.63
H 1.27 -1.36 0.66
C 1.94 0.13 -1.54
C 0.16 0.45 0.30
H -1.62 -1.76 3.04
H 1.94 0.05 1.47
C 0.25 -0.84 2.47
C -1.16 -0.26 -0.06
H 0.87 -1.50 3.09
H -0.69 2.36 -1.47
C 1.01 -0.46 1.20
H -2.50 -2.64 -0.80
H -2.84 -1.14 0.96
H 2.46 1.91 0.50
H 0.60 2.23 -2.66
H -0.32 -1.21 -1.65
N -2.10 -1.99 -1.47
H 2.38 2.71 -1.07
H -0.17 1.30 0.92
H 2.48 0.66 -2.33
H -0.54 0.90 -2.45

Rotational constants (GHz): 1.198, 0.765, 0.576

## CC(C)(C)[C@@H]1CCCC[C@H]1NN, C10H22N2

34
C10H22N2
H -2.46 0.11 0.49
H 0.90 2.56 -2.96
H 1.76 1.27 0.47
H 2.46 -0.23 -0.13
N -2.20 0.36 -0.45
C 0.29 -0.20 -0.14
H -0.68 0.69 -2.62
C 0.15 -0.88 1.26
H -3.37 -0.67 -1.67
C -0.91 -1.99 1.25
C 1.86 1.12 -1.67
H -2.29 -1.62 -0.89
H 1.30 -2.16 2.56
H 0.24 -1.00 -0.89
H -0.77 1.63 0.26
H -0.89 -2.52 2.20
H -1.39 2.18 -2.03
H 1.84 0.34 -2.43
C 1.66 0.49 -0.30
H -1.92 -1.62 1.12
C 0.77 2.13 -1.97
C -0.58 1.47 -1.86
H 1.81 -2.24 0.87
C -0.81 0.83 -0.49
H -1.19 0.56 2.23
H 2.85 1.58 -1.71
N -2.42 -0.73 -1.35
C 1.46 -1.57 1.66
H 0.52 0.95 2.39
H -0.19 -0.36 3.33
H -0.70 -2.71 0.46
C -0.20 0.13 2.36
H 0.84 2.96 -1.25
H 2.25 -0.85 1.87

Rotational constants (GHz): 1.129, 0.825, 0.576

## CC(=O)[C@@]12C[C@@](C=O)([C@@H](O)c3cc[nH]c3)CC[C@H]1CCCN2, C17H24N2O3

46
C17H24N2O3
H 2.25 -2.62 -1.03
H 3.41 0.92 1.87
C -1.47 0.28 3.11
O 1.75 -0.58 2.96
H -1.54 3.42 3.60
H 0.34 -0.86 -4.43
C -0.07 -0.04 -1.21
C -0.18 2.09 2.70
H -1.84 -0.73 3.12
C -1.30 -0.53 -0.41
O -1.42 -1.67 -0.01
O 2.53 2.52 1.03
C 0.11 -2.09 -2.68
H 0.25 -1.12 1.65
H 1.59 -0.62 -2.31
C -1.33 -0.14 -3.31
H 0.57 2.80 2.42
C 0.78 -0.21 1.96
C -2.41 0.48 -0.17
C -0.24 0.72 2.53
H -2.03 1.47 0.05
H -2.23 -0.56 -2.83
H -1.66 0.50 -4.13
C 0.76 0.94 -0.36
H -0.68 -2.63 -2.15
H -3.06 1.50 4.10
H -3.03 0.55 -1.07
H -1.05 1.52 -2.13
H 0.13 1.73 0.04
C 0.84 -1.16 -1.72
C 1.59 -1.86 -0.59
C -0.48 -1.28 -3.83
C 2.44 -0.86 0.19
H 1.44 1.42 -1.06
C 2.59 1.33 1.27
C 1.60 0.30 0.75
H 1.27 -0.68 3.79
N -0.54 0.69 -2.40
N -1.32 2.48 3.35
H 3.19 -0.44 -0.48
H -1.08 -1.92 -4.48
C -2.12 1.39 3.60
H 2.96 -1.35 1.01
H 0.81 -2.84 -3.06
H -3.02 0.13 0.65
H 0.90 -2.39 0.06

Rotational constants (GHz): 0.462, 0.245, 0.208